**Calculated geometry and vibrations (isolated molecules, Å, at the energy minimum)**

**CSCC(=O)c1ccc(N[C@H]2C[C@H]3C[C@H]3C2)c(Cl)c1/C=N\O, C16H19ClN2O2S**

41
C16H19ClN2O2S
H -5.07 1.83 -3.30
O 4.20 -1.26 0.03
H -1.74 0.29 -4.24
C -1.82 0.90 -3.34
H 3.96 -3.36 4.60
C 2.97 -2.92 4.59
H -2.73 2.67 -1.44
C 0.34 -0.58 -1.30
C 1.36 0.30 2.77
H -2.14 -1.02 -2.35
H -4.33 0.18 -1.22
C -3.89 0.26 -2.21
O 3.07 1.56 2.12
C -2.37 0.04 -2.18
H 2.30 -1.41 -1.47
C -0.60 0.05 -0.46
C 1.06 -0.06 1.36
H -4.35 -0.51 -2.83
C 1.59 -0.93 -0.82
C -4.11 1.61 -2.86
C 3.33 -1.18 0.87
H -0.82 1.27 -3.10
Cl -1.33 1.10 1.91
H -3.69 3.76 -2.53
H 4.59 -2.17 2.23
C -0.19 0.29 0.87
N 2.28 1.08 3.18
H 3.67 2.15 2.57
H 0.08 -0.78 -2.33
C 3.64 -1.66 2.28
C -2.83 2.00 -3.56
H 2.29 -3.57 5.13
H -2.86 2.49 -4.52
H 3.72 -0.81 2.95
H -2.49 0.66 -0.17
C -3.29 2.77 -2.36
H 2.99 -1.94 5.07
N -1.83 0.43 -0.89
C 1.97 -0.69 0.50
H 0.71 -0.07 3.55
S 2.35 -2.77 2.90

Frequencies (harmonic, cm-1): 14, 26, 38, 47, 64, 70, 80, 91, 106, 129, 156, 165, 187, 202, 215, 226, 242, 260, 291, 312, 320, 352, 375, 384, 407, 420, 443, 469, 489, 504, 537, 573, 597, 625, 656, 669, 726, 740, 748, 765, 777, 797, 822, 829, 834, 850, 866, 882, 888, 894, 913, 929, 966, 973, 979, 985, 994, 1001, 1036, 1052, 1065, 1076, 1095, 1107, 1114, 1139, 1156, 1179, 1207, 1211, 1229, 1256, 1264, 1278, 1308, 1314, 1332, 1335, 1342, 1357, 1358, 1375, 1379, 1390, 1412, 1424, 1469, 1476, 1484, 1490, 1492, 1498, 1504, 1550, 1600, 1638, 1696, 1726, 3021, 3039, 3041, 3047, 3068, 3088, 3096, 3123, 3131, 3146, 3146, 3183, 3192, 3197, 3203, 3219, 3236, 3620, 3838
Zero-point energy: 205.8 kcal/mol
Entropy at 298.15 K (vibrations below 60 cm^-1 counted as 60): 648.6 J/(mol K)
Rotational constants (GHz): 0.504, 0.122, 0.115

**CC(=O)O[C@H]1CCC=C[C@H]1c1ccc(C#N)cc1, C15H15NO2**

33
C15H15NO2
C -2.66 -1.61 3.68
C -2.17 0.20 2.10
C 1.12 0.58 -1.08
H -2.65 0.90 2.77
H -1.58 -0.80 -2.77
C -1.51 -2.06 1.56
H -1.68 1.68 0.63
H 1.67 -1.36 -0.41
C -0.57 -0.68 -2.41
H 1.39 1.30 -1.86
N -3.11 -1.98 4.68
C -1.01 -0.26 0.02
H 3.02 -0.38 -0.97
C 1.35 2.94 1.74
C -0.38 0.26 -1.25
H 2.41 2.80 1.94
H 0.19 -1.99 -3.85
C -2.10 -1.15 2.44
H 1.08 3.98 1.83
O 1.40 1.18 0.19
H 0.80 2.34 2.47
O 0.48 3.11 -0.50
H 2.30 -2.27 -2.57
C -0.97 -1.61 0.37
C 1.98 -0.65 -1.18
H -0.53 -2.32 -0.32
C 0.42 -1.36 -3.00
C -1.63 0.63 0.90
C 1.85 -1.28 -2.56
H 2.42 -0.69 -3.29
C 1.02 2.46 0.36
H -1.47 -3.11 1.82
H -0.88 1.20 -1.49

Frequencies (harmonic, cm-1): 30, 48, 64, 75, 84, 91, 123, 133, 148, 197, 247, 260, 281, 332, 365, 376, 415, 433, 486, 498, 514, 549, 563, 600, 625, 651, 655, 682, 747, 754, 775, 815, 859, 864, 881, 906, 928, 978, 983, 995, 999, 1007, 1018, 1041, 1062, 1072, 1078, 1089, 1129, 1136, 1163, 1199, 1217, 1224, 1248, 1262, 1283, 1292, 1325, 1327, 1338, 1362, 1377, 1389, 1403, 1418, 1425, 1447, 1480, 1487, 1487, 1507, 1544, 1610, 1657, 1702, 1792, 2279, 3024, 3052, 3061, 3064, 3068, 3075, 3106, 3139, 3156, 3177, 3178, 3181, 3192, 3206, 3209
Zero-point energy: 168.4 kcal/mol
Entropy at 298.15 K (vibrations below 60 cm^-1 counted as 60): 541.8 J/(mol K)
Rotational constants (GHz): 0.603, 0.309, 0.234

**CC(=O)O[C@H]1CCC=C[C@@H]1c1ccc(C#N)cc1, C15H15NO2**

33
C15H15NO2
C -2.13 -1.09 -1.70
C 2.19 -0.19 2.73
H 1.74 -3.50 2.14
C 0.41 0.06 -0.61
H 1.01 0.93 -0.89
C 1.07 -0.54 0.61
H -0.94 1.04 0.76
C 0.35 -0.87 -1.79
H -1.02 3.48 -2.99
C 1.61 0.31 1.57
H -0.74 -2.01 -3.16
H 1.30 -1.12 -2.25
C -0.78 -1.38 -2.28
C 2.23 -1.57 2.93
H -2.67 -0.41 -2.35
C -0.85 2.82 -0.97
H 1.57 1.38 1.41
N 3.30 -2.52 5.10
C 2.83 -2.10 4.13
H -2.72 -2.01 -1.67
O -1.39 1.61 -1.16
H -2.99 -0.11 0.03
H 2.60 0.48 3.47
O -0.07 3.08 -0.09
H 0.71 -2.59 0.08
C -0.98 0.59 -0.23
C -1.35 3.80 -2.00
C -2.03 -0.51 -0.29
C 1.13 -1.92 0.83
H -0.95 4.78 -1.78
C 1.70 -2.44 1.98
H -2.43 3.81 -2.00
H -1.73 -1.28 0.41

Frequencies (harmonic, cm-1): 37, 40, 46, 53, 90, 95, 115, 128, 156, 199, 236, 263, 282, 318, 357, 398, 410, 435, 485, 513, 543, 555, 573, 586, 616, 651, 654, 698, 742, 762, 780, 841, 863, 867, 883, 911, 917, 949, 983, 987, 998, 1000, 1018, 1041, 1042, 1073, 1079, 1094, 1126, 1135, 1168, 1197, 1213, 1221, 1225, 1268, 1281, 1290, 1322, 1331, 1356, 1362, 1384, 1392, 1401, 1417, 1434, 1448, 1480, 1481, 1488, 1492, 1544, 1610, 1658, 1705, 1787, 2280, 3038, 3048, 3056, 3066, 3077, 3096, 3104, 3142, 3153, 3174, 3180, 3182, 3190, 3208, 3209
Zero-point energy: 168.4 kcal/mol
Entropy at 298.15 K (vibrations below 60 cm^-1 counted as 60): 543.9 J/(mol K)
Rotational constants (GHz): 0.811, 0.237, 0.198

**c1cnc(Oc2n[nH]cc2Sc2ncc3ncncc3n2)cn1, C13H8N8OS**

31
C13H8N8OS
S 1.33 -0.50 -1.63
C 0.61 -3.17 -1.20
H -2.90 1.58 -0.04
N 1.47 0.60 4.54
H 2.50 2.22 5.31
N 1.24 -0.29 1.04
C 1.58 0.39 2.17
O -1.75 -0.69 -0.38
C 1.14 -0.04 3.45
H -0.64 -4.81 -0.69
H 3.44 2.85 0.79
C 2.38 1.54 2.15
N -0.50 -3.82 -0.78
C 0.31 -1.83 -1.15
N 2.49 1.33 -0.22
C -3.10 1.71 -3.28
C -1.02 -1.79 -0.69
H 0.52 -0.93 3.53
C -2.18 0.08 -1.42
N -3.26 2.11 -2.01
N -1.51 -2.99 -0.45
C 2.82 1.97 0.87
N 2.72 2.21 3.28
N -2.02 -0.32 -2.65
H -2.37 0.19 -4.62
H 1.50 -3.69 -1.50
C -2.80 1.30 -1.08
C -2.49 0.51 -3.60
H -3.47 2.36 -4.06
C 1.70 0.22 -0.07
C 2.25 1.71 4.39

Frequencies (harmonic, cm-1): 10, 24, 33, 43, 53, 86, 94, 159, 171, 192, 236, 256, 268, 330, 342, 404, 409, 429, 437, 473, 478, 494, 522, 534, 540, 558, 613, 643, 652, 662, 676, 720, 728, 763, 800, 806, 823, 833, 857, 886, 895, 938, 940, 942, 956, 982, 984, 1006, 1027, 1076, 1082, 1093, 1113, 1158, 1188, 1195, 1215, 1235, 1260, 1296, 1317, 1323, 1341, 1349, 1377, 1408, 1412, 1438, 1453, 1479, 1492, 1499, 1511, 1584, 1590, 1596, 1606, 1632, 1646, 3178, 3178, 3189, 3194, 3202, 3208, 3272, 3692
Zero-point energy: 134.1 kcal/mol
Entropy at 298.15 K (vibrations below 60 cm^-1 counted as 60): 568.8 J/(mol K)
Rotational constants (GHz): 0.382, 0.168, 0.148

**NC(=O)[C@H](C[N+](=O)[O-])N=O, C3H5N3O4**

15
C3H5N3O4
O -0.66 -2.12 0.35
H -1.44 -0.10 -1.31
N -1.40 1.87 -0.66
O -2.42 2.18 -1.26
C -1.22 0.41 -0.38
H 1.63 -2.69 1.20
N 1.14 0.42 -1.00
C 0.17 0.12 0.11
C 0.28 -1.36 0.50
O 2.28 0.51 -0.63
H -1.97 0.14 0.35
H 2.24 -1.08 1.01
O -0.55 2.65 -0.26
H 0.45 0.74 0.96
N 1.47 -1.71 1.03

Frequencies (harmonic, cm-1): 26, 57, 70, 114, 153, 227, 294, 317, 376, 381, 440, 560, 579, 594, 653, 716, 732, 832, 894, 945, 1037, 1109, 1157, 1196, 1252, 1305, 1360, 1398, 1418, 1465, 1596, 1618, 1631, 1776, 3109, 3122, 3182, 3590, 3726
Zero-point energy: 64.3 kcal/mol
Entropy at 298.15 K (vibrations below 60 cm^-1 counted as 60): 420.0 J/(mol K)
Rotational constants (GHz): 2.292, 0.914, 0.707